## Conformers of CC#CCC(=O)OC(=O)CS(C)(=O)=O (calculated, gas phase, atoms numbered as in the SMILES, hydrogens last, ±0.1 kcal/mol)

| conformer | shape | relative energy (kcal/mol) |
| --- | --- | --- |
| 1 | C3-C4-C5-O6 -146°; C4-C5-O7-C8 52°; C5-O7-C8-O9 11°; O7-C8-C10-S11 141°; C8-C10-S11-C12 64° | 0.00 |
| 2 | C3-C4-C5-O6 -10°; C4-C5-O7-C8 157°; C5-O7-C8-O9 154°; O7-C8-C10-S11 -65°; C8-C10-S11-C12 -58° | 0.44 |
| 3 | C3-C4-C5-O6 11°; C4-C5-O7-C8 -157°; C5-O7-C8-O9 -153°; O7-C8-C10-S11 65°; C8-C10-S11-C12 57° | 0.47 |
| 4 | C3-C4-C5-O6 -143°; C4-C5-O7-C8 47°; C5-O7-C8-O9 18°; O7-C8-C10-S11 -123°; C8-C10-S11-C12 -68° | 1.53 |
| 5 | C3-C4-C5-O6 -10°; C4-C5-O7-C8 163°; C5-O7-C8-O9 141°; O7-C8-C10-S11 -56°; C8-C10-S11-C12 -177° | 1.68 |